Computed bonds broken and formed (gas phase, 298.15 K, bond dissociation enthalpies in kcal/mol, ±0.6 kcal/mol)

N#Cc1ccc2nc([N+](=O)[O-])[nH]c2c1 + Cl -> O=[N+]([O-])c1nc2ccc(Cl)cc2[nH]1 + C#N; broken C-C in N#Cc1ccc2nc([N+](=O)[O-])[nH]c2c1 132.9, Cl-H in Cl 103.0; formed C-Cl in O=[N+]([O-])c1nc2ccc(Cl)cc2[nH]1 96.5, C-H in C#N 126.3; ΔH 235.9 - 222.8 = 13.1 kcal/mol

CC(=O)Nc1cccc(C=CCCl)c1 + N -> NCl + CC=Cc1cccc(NC(C)=O)c1; broken Cl-C in CC(=O)Nc1cccc(C=CCCl)c1 65.1, N-H in N 107.2; formed Cl-N in NCl 61.3, C-H in CC=Cc1cccc(NC(C)=O)c1 82.8; ΔH 172.3 - 144.1 = 28.2 kcal/mol